Conformers (computed, gas phase, atoms numbered as in the SMILES, hydrogens last, ±0.4 kJ/mol)

C1CC[C@@]23CCCN[C@H]2CCC[C@@H]3C1:

conformer	shape	relative energy (kJ/mol)
1	differs in other angles	0.00
2	differs in other angles	19.74
3	differs in other angles	32.91

C1CC[C@@]23CCCN[C@H]2CCC[C@H]3C1:

conformer	shape	relative energy (kJ/mol)
1	C5 on C4 axial; C9 on C4 equatorial; C12 on C13 axial; C3 on C4 axial; C13 on C4 equatorial; C10 on C9 equatorial; C3 on C4 axial; C5 on C4 equatorial; N8 on C9 equatorial; C14 on C13 equatorial	0.00
2	differs in other angles	26.33

OCCNC(=S)NC1CC1:

conformer	shape	relative energy (kJ/mol)
1	H11-O1-C2-C3 -170°; O1-C2-C3-N4 63°; C2-C3-N4-C5 86°; C3-N4-C5-S6 7°; N4-C5-N7-C8 11°	0.00
2	H11-O1-C2-C3 -70°; O1-C2-C3-N4 -55°; C2-C3-N4-C5 -170°; C3-N4-C5-S6 6°; N4-C5-N7-C8 -14°	0.59
3	H11-O1-C2-C3 78°; O1-C2-C3-N4 59°; C2-C3-N4-C5 87°; C3-N4-C5-S6 14°; N4-C5-N7-C8 -8°	1.59
4	H11-O1-C2-C3 163°; O1-C2-C3-N4 176°; C2-C3-N4-C5 83°; C3-N4-C5-S6 3°; N4-C5-N7-C8 -13°	8.06
5	H11-O1-C2-C3 -160°; O1-C2-C3-N4 -175°; C2-C3-N4-C5 -85°; C3-N4-C5-S6 2°; N4-C5-N7-C8 -11°	8.46

CC(=O)N(C(=O)n1nnc(NC(=O)c2ncns2)n1)[P@@](C)CO:

conformer	shape	relative energy (kJ/mol)
1	C1-C2-N4-C5 14°; C2-N4-C5-O6 -131°; N4-C5-N7-N8 -159°; N9-C10-N11-C12 -171°; C10-N11-C12-O13 -2°; hydrogen bond O23-H···N19 2.18 Å	0.00
2	C1-C2-N4-C5 170°; C2-N4-C5-O6 133°; N4-C5-N7-N8 158°; N9-C10-N11-C12 -175°; C10-N11-C12-O13 -3°	6.65
3	C1-C2-N4-C5 176°; C2-N4-C5-O6 118°; N4-C5-N7-N8 -12°; N9-C10-N11-C12 13°; C10-N11-C12-O13 -2°; hydrogen bond O23-H···O6 2.27 Å	9.04
4	C1-C2-N4-C5 8°; C2-N4-C5-O6 121°; N4-C5-N7-N8 168°; N9-C10-N11-C12 -148°; C10-N11-C12-O13 -3°; hydrogen bond O23-H···O3 2.01 Å	16.52
5	C1-C2-N4-C5 172°; C2-N4-C5-O6 130°; N4-C5-N7-N8 -21°; N9-C10-N11-C12 -1°; C10-N11-C12-O13 0°	16.68

O=S(=O)(c1csnn1)c1cnns1:

conformer	shape	relative energy (kJ/mol)
1	O1-S2-C4-C5 -8°; O1-S2-C9-C10 -9°	0.00
2	O1-S2-C4-C5 6°; O1-S2-C9-C10 -161°	0.61